Isomers of C6H9ClO2, calculated (isolated molecules, 298.15 K, ±0.8 kJ/mol):

isomer: enthalpy above the lowest of these (kJ/mol)
- CC#CC[C@@H](O)[C@H](O)Cl: 0.0
- CC#CC[C@@H](O)[C@@H](O)Cl: 0.5